Torsional profiles, computed (isolated molecules, the rest relaxed at each angle, atoms numbered as in the SMILES, hydrogens last, ±0.4 kJ/mol)

O=C1CCC[C@@H]1C1CCC1

| C5-C6-C7-C8 angle (degrees) | energy (kJ/mol) |
| --- | --- |
| 0 | 18 |
| 60 | 3 |
| 120 | 17 |
| 180 | 0 |
| 240 | 14 |
| 300 | 3 |

C[C@@H](Cl)S(C)(=O)=O

| C1-C2-S4-C5 angle (degrees) | energy (kJ/mol) |
| --- | --- |
| 0 | 29 |
| 60 | 13 |
| 120 | 24 |
| 180 | 0 |
| 240 | 16 |
| 300 | 4 |

CC(=S)C(N)=O

| C1-C2-C4-N5 angle (degrees) | energy (kJ/mol) |
| --- | --- |
| 0 | 31 |
| 60 | 28 |
| 120 | 11 |
| 180 | 0 |
| 240 | 11 |
| 300 | 28 |

Nc1ccc(-c2ccno2)cc1

| C4-C5-C6-C7 angle (degrees) | energy (kJ/mol) |
| --- | --- |
| 0 | 0 |
| 60 | 10 |
| 120 | 9 |
| 180 | 0 |
| 240 | 9 |
| 300 | 10 |